Computed positions (pm) and forces (nN, ±0.014), a distorted molecule. Atoms in the order of the SMILES, hydrogens last

CC#CF

Energy above the relaxed shape: 132 zJ

7
positions, forces
C -52.6 31.7 -84.7 -4.480 1.941 9.003
C 25.3 -12.0 34.0 8.269 -2.741 7.641
C 112.5 -48.8 123.4 -7.007 3.296 -6.933
F 182.9 -71.5 231.1 -1.037 0.117 -1.445
H -83.3 139.8 -68.3 0.466 -2.149 -0.491
H -3.5 22.3 -168.5 4.108 -0.893 -6.946
H -141.0 -31.7 -81.0 -0.318 0.429 -0.830

Bond to hydrogen, length, relaxed length, force on H away from its neighbour:
C1–H5 113.6 108.7 -2.242
C1–H6 97.6 108.7 8.118
C1–H7 108.8 108.8 -0.020